Computed proton affinities of COc1cc(SC)n[nH]1 (gas phase, 298.15 K, machine-learned potential, ±2 kJ/mol)

ion formed: atom | proton affinity (kJ/mol)
COc1cc(SC)[nH+][nH]1: N | 932.3
COc1cc([SH+]C)n[nH]1: S | 849.1
C[OH+]c1cc(SC)n[nH]1: O | 727.3